# Calculated dissociation curves (isolated molecules, molecules kept rigid in the shapes that they have in contact, zero with the same shapes far apart, ±0.004 eV)

## CCC(=S)CBr and C#C, Br···C

| distance (Å) | energy (eV) |
| --- | --- |
| 3.31 | -0.078 |
| 3.51 | -0.130 |
| 3.71 | -0.143 |
| 3.91 | -0.136 |
| 4.11 | -0.122 |
| 4.41 | -0.097 |
| 4.71 | -0.075 |
| 5.21 | -0.047 |
| 5.71 | -0.030 |
| 6.71 | -0.012 |
| 7.71 | -0.006 |
| 9.71 | -0.001 |

## NC(N)=[NH2+] and CS, H···S

| distance (Å) | energy (eV) |
| --- | --- |
| 2.01 | -0.424 |
| 2.21 | -0.553 |
| 2.41 | -0.584 |
| 2.61 | -0.565 |
| 2.81 | -0.523 |
| 3.11 | -0.448 |
| 3.41 | -0.376 |
| 3.91 | -0.277 |
| 4.41 | -0.208 |
| 5.41 | -0.126 |
| 6.41 | -0.080 |
| 8.41 | -0.042 |

## OC=O and O=S=O, O···S

| distance (Å) | energy (eV) |
| --- | --- |
| 2.41 | -0.134 |
| 2.61 | -0.265 |
| 2.81 | -0.293 |
| 3.01 | -0.275 |
| 3.21 | -0.239 |
| 3.51 | -0.179 |
| 3.81 | -0.129 |
| 4.31 | -0.075 |
| 4.81 | -0.045 |
| 5.81 | -0.018 |
| 6.81 | -0.008 |
| 8.81 | -0.003 |

## O=C=CCl and CO, C···O

| distance (Å) | energy (eV) |
| --- | --- |
| 2.38 | -0.106 |
| 2.58 | -0.193 |
| 2.78 | -0.214 |
| 2.98 | -0.202 |
| 3.18 | -0.178 |
| 3.48 | -0.139 |
| 3.78 | -0.106 |
| 4.28 | -0.068 |
| 4.78 | -0.044 |
| 5.78 | -0.021 |
| 6.78 | -0.011 |
| 8.78 | -0.004 |

## F and FF, H···F

| distance (Å) | energy (eV) |
| --- | --- |
| 1.72 | 0.012 |
| 1.92 | -0.036 |
| 2.12 | -0.045 |
| 2.32 | -0.040 |
| 2.52 | -0.033 |
| 2.82 | -0.022 |
| 3.12 | -0.015 |
| 3.62 | -0.008 |
| 4.12 | -0.004 |
| 5.12 | -0.001 |
| 6.12 | 0.000 |
| 8.12 | 0.000 |

## C1CO1 and [SiH4], O···Si

| distance (Å) | energy (eV) |
| --- | --- |
| 2.53 | -0.052 |
| 2.73 | -0.122 |
| 2.93 | -0.138 |
| 3.13 | -0.129 |
| 3.33 | -0.110 |
| 3.63 | -0.081 |
| 3.93 | -0.057 |
| 4.43 | -0.031 |
| 4.93 | -0.017 |
| 5.93 | -0.006 |
| 6.93 | -0.003 |
| 8.93 | -0.001 |